Reaction enthalpies from bond strengths (calculated, isolated molecules, 298.15 K, bond dissociation enthalpies in kcal/mol, ±0.6 kcal/mol):

C#Cc1cccc(NCO)c1 + ammonia, N → C#Cc1cccc(NN)c1 + methanol, CO
Broken: N-C in C#Cc1cccc(NCO)c1 75.2, N-H in ammonia, N 107.2
Formed: N-N in C#Cc1cccc(NN)c1 54.8, C-H in methanol, CO 96.0
ΔH = 182.4 - 150.8 = 31.6 kcal/mol

C#Cc1cccc(NCOC(C)=O)c1 + chlorine, ClCl → CC(=O)OCNc1cccc(Cl)c1 + chloroacetylene, C#CCl
Broken: C-C in C#Cc1cccc(NCOC(C)=O)c1 139.6, Cl-Cl in chlorine, ClCl 57.8
Formed: C-Cl in CC(=O)OCNc1cccc(Cl)c1 97.0, C-Cl in chloroacetylene, C#CCl 109.6
ΔH = 197.4 - 206.6 = -9.2 kcal/mol